## Bond dissociation enthalpies, calculated (isolated molecules, 298.15 K, machine-learned potential, ±1.9 kJ/mol)

### CC(C#N)C1CCC1

bond	radicals formed	bond dissociation enthalpy (kJ/mol)
C-C	C[CH]C1CCC1 + [C]#N	501.7
C-H	[CH2]C(C#N)C1CCC1 + hydrogen atom, [H]	431.3
C-H	CC(C#N)C1[CH]CC1 + hydrogen atom, [H]	420.8
C-H	CC(C#N)C1C[CH]C1 + hydrogen atom, [H]	420.1
C-H	CC(C#N)[C]1CCC1 + hydrogen atom, [H]	417.3
C-H	C[C](C#N)C1CCC1 + hydrogen atom, [H]	375.9
C-C	C[CH]C#N + [CH]1CCC1	348.2
C-C	methyl radical, [CH3] + N#C[CH]C1CCC1	341.5

### CC(C#N)C1CO1

bond	radicals formed	bond dissociation enthalpy (kJ/mol)
C-C	C[CH]C1CO1 + [C]#N	485.2
C-H	CC(C#N)C1[CH]O1 + hydrogen atom, [H]	437.0
C-H	CC(C#N)[C]1CO1 + hydrogen atom, [H]	435.8
C-H	[CH2]C(C#N)C1CO1 + hydrogen atom, [H]	432.4
C-H	C[C](C#N)C1CO1 + hydrogen atom, [H]	371.7
C-C	C[CH]C#N + [CH]1CO1	363.8
C-C	methyl radical, [CH3] + N#C[CH]C1CO1	340.5

### CC(C#N)CBr

bond	radicals formed	bond dissociation enthalpy (kJ/mol)
C-C	C[CH]CBr + [C]#N	477.6
C-H	[CH2]C(C#N)CBr + hydrogen atom, [H]	432.8
C-H	CC(C#N)[CH]Br + hydrogen atom, [H]	417.4
C-H	C[C](C#N)CBr + hydrogen atom, [H]	372.3
C-C	methyl radical, [CH3] + N#C[CH]CBr	343.4
C-C	C[CH]C#N + [CH2]Br	334.2
C-Br	[CH2]C(C)C#N + bromine atom, [Br]	296.3

### CC(C#N)CC(=O)O

bond	radicals formed	bond dissociation enthalpy (kJ/mol)
C-C	C[CH]CC(=O)O + [C]#N	496.7
O-H	CC(C#N)CC([O])=O + hydrogen atom, [H]	465.1
C-O	CC(C#N)C[C]=O + hydroxyl radical, [OH]	460.5
C-H	[CH2]C(C#N)CC(=O)O + hydrogen atom, [H]	431.8
C-H	CC(C#N)[CH]C(=O)O + hydrogen atom, [H]	401.9
C-C	[CH2]C(C)C#N + O=[C]O	391.9
C-H	C[C](C#N)CC(=O)O + hydrogen atom, [H]	381.7
C-C	methyl radical, [CH3] + N#C[CH]CC(=O)O	346.4
C-C	C[CH]C#N + [CH2]C(=O)O	322.8

### CC(C#N)CCl

bond	radicals formed	bond dissociation enthalpy (kJ/mol)
C-C	C[CH]CCl + [C]#N	486.7
C-H	[CH2]C(C#N)CCl + hydrogen atom, [H]	432.6
C-H	CC(C#N)[CH]Cl + hydrogen atom, [H]	412.7
C-H	C[C](C#N)CCl + hydrogen atom, [H]	378.2
C-Cl	[CH2]C(C)C#N + chlorine atom, [Cl]	354.1
C-C	methyl radical, [CH3] + N#C[CH]CCl	349.3
C-C	C[CH]C#N + [CH2]Cl	329.8

### CC(C#N)C[N+](=O)[O-]

bond	radicals formed	bond dissociation enthalpy (kJ/mol)
C-C	C[CH]C[N+](=O)[O-] + [C]#N	486.2
C-H	[CH2]C(C#N)C[N+](=O)[O-] + hydrogen atom, [H]	433.4
C-H	CC(C#N)[CH][N+](=O)[O-] + hydrogen atom, [H]	412.5
C-H	C[C](C#N)C[N+](=O)[O-] + hydrogen atom, [H]	383.7
C-C	methyl radical, [CH3] + N#C[CH]C[N+](=O)[O-]	352.6
C-C	C[CH]C#N + [CH2][N+](=O)[O-]	332.5
C-N	[CH2]C(C)C#N + O=[N+][O-]	252.5